Vibrations, calculated (isolated molecules, harmonic):

[SiH3][C@H]1CC[C@H]1[C@@H]1CO1, C6H12OSi:

Vibrational wavenumbers, cm⁻¹: 110, 132, 156, 221, 238, 286, 313, 439, 554, 600, 608, 694, 729, 759, 829, 894, 912, 936, 943, 954, 968, 988, 1001, 1008, 1032, 1075, 1101, 1138, 1166, 1176, 1199, 1223, 1250, 1262, 1273, 1286, 1300, 1373, 1446, 1491, 1512, 1534, 2208, 2253, 2266, 3035, 3053, 3061, 3067, 3106, 3111, 3123, 3130, 3207
Zero-point energy: 104.0 kcal/mol
Entropy at 298.15 K (vibrations below 60 cm^-1 counted as 60): 374.3 J/(mol K)
Rotational constants (GHz): 2.315, 1.686, 1.160

O[C@H](F)CCCl, C3H6ClFO:

Vibrational wavenumbers, cm⁻¹: 64, 121, 228, 315, 359, 456, 503, 581, 695, 810, 967, 1012, 1050, 1090, 1136, 1204, 1236, 1317, 1337, 1360, 1411, 1473, 1488, 1500, 3061, 3083, 3107, 3127, 3172, 3846
Zero-point energy: 58.8 kcal/mol
Entropy at 298.15 K (vibrations below 60 cm^-1 counted as 60): 345.9 J/(mol K)
Rotational constants (GHz): 5.583, 1.395, 1.361

CCOC(=N)C[C@H]1CO1, C6H11NO2:

Vibrational wavenumbers, cm⁻¹: 35, 69, 111, 124, 169, 220, 294, 342, 387, 420, 468, 586, 684, 791, 805, 865, 876, 887, 921, 960, 975, 1054, 1103, 1123, 1127, 1139, 1166, 1178, 1209, 1252, 1285, 1307, 1342, 1388, 1413, 1439, 1459, 1471, 1493, 1501, 1516, 1536, 1709, 3049, 3054, 3078, 3102, 3116, 3121, 3133, 3137, 3154, 3212, 3529
Zero-point energy: 107.1 kcal/mol
Entropy at 298.15 K (vibrations below 60 cm^-1 counted as 60): 406.0 J/(mol K)
Rotational constants (GHz): 5.208, 0.732, 0.695